Tautomeric equilibria (calculated, isolated molecules, 298.15 K, ±0.02 eV)

tautomer A: tautomer B | ΔH (A to B) (eV) | ΔG (A to B) (eV) | B at equilibrium (%)
NCC1=CN=CC(=S)C1: NCc1cncc(S)c1 | -1.128 | -1.134 | >99
CS(=O)(=O)CC(O)=NCCl: CS(=O)(=O)CC(=O)NCCl | -0.551 | -0.578 | >99
CS(=O)(=O)C=C(O)NCCl: CS(=O)(=O)CC(=O)NCCl | -0.544 | -0.574 | >99
C=C(O)CC1CCN=N1: CC(=O)CC1CCN=N1 | -0.455 | -0.516 | >99
CC(O)=CC1CCN=N1: CC(=O)CC1CCN=N1 | -0.352 | -0.399 | >99
C#Cc1coc(=S)[nH]1: C#Cc1coc(S)n1 | 0.087 | 0.071 | 6
OC1CCC(C(F)(F)F)C=C1S: O=C1CCC(C(F)(F)F)CC1S | -0.496 | -0.501 | >99
OC1CCC(C(F)(F)F)CC1=S: O=C1CCC(C(F)(F)F)CC1S | -0.340 | -0.366 | >99
OC1=C(S)CC(C(F)(F)F)CC1: O=C1CCC(C(F)(F)F)CC1S | -0.149 | -0.155 | >99
OC1=CCC(C(F)(F)F)CC1S: O=C1CCC(C(F)(F)F)CC1S | -0.328 | -0.345 | >99